Conformers of CC(=O)C[C@@H]1C[C@@H]1S (computed, gas phase, atoms numbered as in the SMILES, hydrogens last, ±0.004 eV)

| conformer | shape | energy above the lowest (eV) |
| --- | --- | --- |
| 1 | C1-C2-C4-C5 -177°; C2-C4-C5-C6 148°; C6-C7-S8-H18 -147° | 0.000 |
| 2 | C1-C2-C4-C5 173°; C2-C4-C5-C6 150°; C6-C7-S8-H18 -145° | 0.001 |
| 3 | C1-C2-C4-C5 173°; C2-C4-C5-C6 -89°; C6-C7-S8-H18 -146° | 0.058 |
| 4 | C1-C2-C4-C5 171°; C2-C4-C5-C6 -90°; C6-C7-S8-H18 69° | 0.074 |

18
CC(=O)C[C@@H]1C[C@@H]1S conformer 1, 0.000 eV
C -1.726 -0.652 2.052
C -0.773 -0.886 0.909
O -0.878 -1.840 0.171
C 0.317 0.152 0.729
C 1.181 -0.100 -0.470
C 1.778 1.057 -1.220
C 0.691 0.230 -1.854
S -0.888 1.005 -2.125
H -1.177 -0.564 2.990
H -2.254 0.289 1.898
H -2.439 -1.468 2.114
H -0.165 1.129 0.664
H 0.919 0.172 1.642
H 1.771 -1.005 -0.423
H 2.775 0.967 -1.622
H 1.506 2.048 -0.884
H 0.996 -0.444 -2.640
H -1.633 -0.091 -1.931

18
CC(=O)C[C@@H]1C[C@@H]1S conformer 2, 0.001 eV
C -1.196 1.349 2.137
C -0.453 1.124 0.846
O 0.326 1.941 0.405
C -0.730 -0.187 0.138
C -0.086 -0.282 -1.212
C 0.342 -1.620 -1.744
C 1.377 -0.599 -1.352
S 2.398 -0.952 0.061
H -0.826 2.243 2.628
H -2.261 1.462 1.928
H -1.086 0.486 2.793
H -0.372 -0.984 0.794
H -1.813 -0.320 0.064
H -0.447 0.434 -1.937
H 0.219 -2.469 -1.087
H 0.220 -1.833 -2.795
H 1.893 -0.104 -2.161
H 2.496 0.312 0.494

18
CC(=O)C[C@@H]1C[C@@H]1S conformer 3, 0.058 eV
C 1.937 1.831 1.118
C 0.529 1.323 0.935
O -0.369 1.645 1.680
C 0.306 0.395 -0.242
C -1.068 -0.204 -0.257
C -1.326 -1.495 0.456
C -1.374 -1.450 -1.049
S -0.116 -2.354 -1.925
H 2.596 0.997 1.358
H 2.303 2.274 0.191
H 1.966 2.563 1.918
H 0.492 0.978 -1.150
H 1.073 -0.381 -0.231
H -1.872 0.518 -0.224
H -2.256 -1.625 0.986
H -0.471 -1.987 0.900
H -2.355 -1.506 -1.497
H 0.005 -1.524 -2.969

18
CC(=O)C[C@@H]1C[C@@H]1S conformer 4, 0.074 eV
C -2.928 0.258 0.124
C -1.642 -0.465 0.434
O -1.556 -1.258 1.344
C -0.465 -0.137 -0.463
C 0.821 -0.728 0.033
C 1.692 0.053 0.969
C 2.163 -0.220 -0.435
S 2.219 1.084 -1.649
H -3.123 0.263 -0.947
H -3.752 -0.204 0.658
H -2.832 1.298 0.440
H -0.392 0.948 -0.564
H -0.712 -0.509 -1.463
H 0.779 -1.793 0.210
H 1.390 1.068 1.187
H 2.185 -0.467 1.775
H 2.932 -0.969 -0.554
H 3.221 1.778 -1.098